Molecules relaxed and distorted, computed positions (Å). Atoms in the order of the SMILES, hydrogens last

# O=C[C@H]([SiH3])CBr

1.399 eV higher:
atom x y z
O1 -0.864 -2.070 -0.192
C2 -0.106 -1.489 0.523
C3 0.364 -0.238 0.205
Si4 -0.582 1.046 0.992
C5 0.351 0.110 -1.430
Br6 1.654 -0.920 -2.262
H7 0.220 -1.857 1.573
H8 1.432 0.065 0.427
H9 -0.707 0.866 2.444
H10 -1.979 1.214 0.398
H11 0.077 2.537 0.795
H12 0.617 1.214 -1.644
H13 -0.587 -0.225 -1.693

Relaxed:
atom x y z
O1 -0.840 -2.154 -0.170
C2 -0.081 -1.500 0.502
C3 0.423 -0.142 0.111
Si4 -0.626 1.162 1.012
C5 0.367 0.093 -1.382
Br6 1.727 -0.946 -2.318
H7 0.260 -1.867 1.486
H8 1.439 -0.019 0.495
H9 -0.651 0.851 2.453
H10 -1.993 1.142 0.465
H11 -0.008 2.481 0.787
H12 0.564 1.126 -1.650
H13 -0.582 -0.232 -1.793

# N#C[C@H](CCl)Cc1ccncc1

0.549 eV higher:
atom x y z
N1 -2.695 -0.580 1.836
C2 -1.608 -0.922 1.639
C3 -0.226 -1.345 1.384
C4 0.708 -0.388 2.121
Cl5 2.390 -0.964 2.029
C6 0.053 -1.438 -0.131
C7 -0.097 -0.175 -0.798
C8 -1.177 0.496 -1.200
C9 -1.143 1.738 -1.822
N10 -0.017 2.406 -2.094
C11 1.127 1.821 -1.734
C12 1.199 0.584 -1.106
H13 -0.108 -2.341 1.814
H14 0.447 -0.330 3.172
H15 0.678 0.604 1.681
H16 1.033 -1.894 -0.253
H17 -0.685 -2.110 -0.571
H18 -2.126 0.014 -1.012
H19 -2.065 2.221 -2.121
H20 2.032 2.369 -1.962
H21 2.159 0.165 -0.839

Relaxed:
atom x y z
N1 -2.695 -0.580 1.836
C2 -1.608 -0.922 1.639
C3 -0.226 -1.345 1.384
C4 0.708 -0.388 2.121
Cl5 2.390 -0.964 2.029
C6 0.053 -1.438 -0.131
C7 0.021 -0.107 -0.827
C8 -1.177 0.496 -1.200
C9 -1.143 1.738 -1.822
N10 -0.017 2.406 -2.094
C11 1.127 1.821 -1.734
C12 1.199 0.584 -1.106
H13 -0.108 -2.341 1.814
H14 0.447 -0.330 3.172
H15 0.678 0.604 1.681
H16 1.033 -1.894 -0.253
H17 -0.685 -2.110 -0.571
H18 -2.126 0.014 -1.012
H19 -2.065 2.221 -2.121
H20 2.032 2.369 -1.962
H21 2.159 0.165 -0.839

# C=C(/C=C\C1CC1)NC(C)=O

Relaxed:
atom x y z
C1 -1.675 -2.276 -1.271
C2 -1.053 -1.143 -0.907
C3 -1.768 0.142 -0.921
C4 -1.518 1.236 -0.183
C5 -0.526 1.382 0.906
C6 0.639 2.342 0.732
C7 -0.479 2.671 1.674
N8 0.298 -1.058 -0.533
C9 1.190 -2.083 -0.355
C10 2.595 -1.618 -0.043
O11 0.903 -3.258 -0.456
H12 -1.178 -3.230 -1.267
H13 -2.715 -2.213 -1.554
H14 -2.594 0.184 -1.618
H15 -2.133 2.108 -0.376
H16 -0.315 0.488 1.475
H17 1.592 2.059 1.154
H18 0.689 2.886 -0.198
H19 -0.280 2.616 2.733
H20 -1.172 3.444 1.378
H21 0.662 -0.128 -0.433
H22 3.142 -1.495 -0.977
H23 2.612 -0.671 0.494
H24 3.089 -2.384 0.546

1.881 eV higher:
atom x y z
C1 -1.697 -2.366 -1.282
C2 -1.058 -1.155 -0.949
C3 -1.796 0.100 -0.903
C4 -1.495 1.173 -0.234
C5 -0.570 1.415 0.852
C6 0.612 2.324 0.672
C7 -0.505 2.743 1.590
N8 0.309 -1.062 -0.513
C9 1.176 -2.068 -0.338
C10 2.638 -1.651 -0.126
O11 0.924 -3.289 -0.471
H12 -1.265 -3.205 -1.272
H13 -2.662 -2.266 -1.523
H14 -2.535 0.165 -1.587
H15 -2.148 2.107 -0.445
H16 -0.356 0.486 1.450
H17 1.557 2.057 1.163
H18 0.724 2.933 -0.201
H19 -0.271 2.652 2.732
H20 -1.162 3.460 1.343
H21 0.730 -0.089 -0.451
H22 3.168 -1.550 -0.972
H23 2.653 -0.634 0.520
H24 3.091 -2.365 0.548